Relaxed molecules, computed positions (Å). Atoms in the order of the SMILES, hydrogens last

21
C10H9FS
F 1.14 0.86 4.83
C 0.92 0.54 3.54
C 1.76 -0.37 2.93
C 1.53 -0.70 1.60
C 0.47 -0.13 0.88
C 0.28 -0.50 -0.52
C -0.61 0.03 -1.38
C -0.73 -0.40 -2.75
C -1.62 0.14 -3.61
S -1.86 -0.28 -5.28
C -0.36 0.79 1.55
C -0.14 1.12 2.87
H 2.58 -0.81 3.48
H 2.17 -1.41 1.10
H 0.94 -1.29 -0.88
H -1.27 0.82 -1.06
H -0.07 -1.19 -3.09
H -2.29 0.92 -3.27
H -0.89 -1.19 -5.36
H -1.20 1.23 1.03
H -0.78 1.82 3.39

Bonds of each atom but hydrogen, with their lengths:
F1: C2 1.35
C2: F1 1.35, C3 1.38, C12 1.38
C3: C2 1.38, C4 1.39, H13 1.08
C4: C3 1.39, C5 1.40, H14 1.08
C5: C4 1.40, C6 1.46, C11 1.41
C6: C5 1.46, C7 1.35, H15 1.09
C7: C6 1.35, C8 1.44, H16 1.08
C8: C7 1.44, C9 1.35, H17 1.08
C9: C8 1.35, S10 1.74, H18 1.08
S10: C9 1.74, H19 1.33
C11: C5 1.41, C12 1.38, H20 1.08
C12: C2 1.38, C11 1.38, H21 1.08

Double bonds: C6=C7, C8=C9
Aromatic bonds: C2:C3, C2:C12, C3:C4, C4:C5, C5:C11, C11:C12

SMILES: Fc1ccc(/C=C/C=C/S)cc1


13
C3H5F4N
N 1.74 0.19 1.06
C 0.89 0.12 -0.07
F 1.22 -0.95 -0.91
C -0.55 -0.05 0.37
C -1.55 0.04 -0.76
F -1.40 1.17 -1.46
F -1.47 -0.98 -1.62
F -2.80 0.03 -0.26
H 2.70 0.33 0.78
H 1.68 -0.64 1.62
H 1.02 1.02 -0.68
H -0.80 0.73 1.08
H -0.67 -1.02 0.85

Bonds of each atom but hydrogen, with their lengths:
N1: C2 1.42, H9 1.01, H10 1.00
C2: N1 1.42, F3 1.40, C4 1.52, H11 1.09
F3: C2 1.40
C4: C2 1.52, C5 1.51, H12 1.08, H13 1.09
C5: C4 1.51, F6 1.34, F7 1.34, F8 1.35
F6: C5 1.34
F7: C5 1.34
F8: C5 1.35

SMILES: N[C@@H](F)CC(F)(F)F


16
C7H4F2O2S
O 0.35 0.99 -1.96
C -0.06 0.43 -0.95
C -1.32 -0.41 -1.10
O -2.15 -0.54 -0.23
C -1.49 -1.03 -2.49
F -0.46 -1.89 -2.66
F -2.64 -1.72 -2.54
C 0.57 0.56 0.36
C 0.22 -0.03 1.55
C 1.11 0.32 2.60
C 2.09 1.17 2.17
S 1.97 1.55 0.51
H -1.47 -0.29 -3.29
H -0.63 -0.68 1.66
H 1.02 -0.03 3.61
H 2.89 1.60 2.76

Bonds of each atom but hydrogen, with their lengths:
O1: C2 1.23
C2: O1 1.23, C3 1.52, C8 1.46
C3: C2 1.52, O4 1.21, C5 1.53
O4: C3 1.21
C5: C3 1.53, F6 1.35, F7 1.34, H13 1.09
F6: C5 1.35
F7: C5 1.34
C8: C2 1.46, C9 1.37, S12 1.72
C9: C8 1.37, C10 1.42, H14 1.08
C10: C9 1.42, C11 1.37, H15 1.07
C11: C10 1.37, S12 1.71, H16 1.08
S12: C8 1.72, C11 1.71

Double bonds: O1=C2, C3=O4
Aromatic bonds: C8:C9, C8:S12, C9:C10, C10:C11, C11:S12

SMILES: O=C(C(=O)C(F)F)c1cccs1


27
C10H12N2O2S
N -0.41 -1.90 -0.97
C -1.12 -1.97 -2.12
O -1.14 -2.94 -2.86
C -2.00 -0.77 -2.45
O -1.75 0.35 -1.60
C -0.75 1.19 -1.91
S 0.16 1.14 -3.25
C -0.54 2.13 -0.75
C 0.14 1.36 0.37
C -0.60 0.82 1.42
C 0.01 0.04 2.39
C 1.38 -0.22 2.34
N 1.99 -1.05 3.27
C 2.12 0.32 1.28
C 1.50 1.10 0.31
H 0.18 -2.67 -0.75
H -0.40 -1.08 -0.40
H -1.84 -0.51 -3.49
H -3.03 -1.05 -2.28
H -1.50 2.51 -0.41
H 0.08 2.96 -1.08
H -1.66 1.00 1.48
H -0.58 -0.37 3.20
H 2.98 -0.90 3.39
H 1.52 -1.10 4.16
H 3.19 0.13 1.22
H 2.09 1.49 -0.51

Bonds of each atom but hydrogen, with their lengths:
N1: C2 1.35, H16 0.99, H17 1.00
C2: N1 1.35, O3 1.22, C4 1.52
O3: C2 1.22
C4: C2 1.52, O5 1.43, H18 1.08, H19 1.08
O5: C4 1.43, C6 1.34
C6: O5 1.34, S7 1.62, C8 1.51
S7: C6 1.62
C8: C6 1.51, C9 1.52, H20 1.09, H21 1.09
C9: C8 1.52, C10 1.39, C15 1.39
C10: C9 1.39, C11 1.39, H22 1.08
C11: C10 1.39, C12 1.40, H23 1.08
C12: C11 1.40, N13 1.39, C14 1.40
N13: C12 1.39, H24 1.01, H25 1.01
C14: C12 1.40, C15 1.39, H26 1.09
C15: C9 1.39, C14 1.39, H27 1.08

Double bonds: C2=O3, C6=S7
Aromatic bonds: C9:C10, C9:C15, C10:C11, C11:C12, C12:C14, C14:C15

SMILES: NC(=O)COC(=S)Cc1ccc(N)cc1


29
C14H13NO
C -1.00 4.19 -3.84
O -1.01 2.78 -3.89
C -0.72 2.12 -2.74
C -0.74 0.72 -2.82
C -0.47 -0.04 -1.70
C -0.15 0.56 -0.47
C 0.16 -0.20 0.74
C 0.26 -1.54 0.83
C 0.56 -2.28 2.06
C 0.69 -1.69 3.32
C 0.98 -2.49 4.42
N 1.14 -3.82 4.36
C 1.01 -4.37 3.15
C 0.73 -3.66 2.00
C -0.13 1.95 -0.42
C -0.41 2.74 -1.54
H -1.73 4.56 -3.13
H -0.01 4.57 -3.58
H -1.26 4.53 -4.84
H -0.99 0.26 -3.76
H -0.50 -1.12 -1.79
H 0.32 0.40 1.62
H 0.12 -2.15 -0.05
H 0.56 -0.63 3.46
H 1.08 -2.04 5.40
H 1.15 -5.45 3.11
H 0.64 -4.18 1.05
H 0.11 2.44 0.52
H -0.38 3.81 -1.45

Bonds of each atom but hydrogen, with their lengths:
C1: O2 1.41, H17 1.08, H18 1.09, H19 1.09
O2: C1 1.41, C3 1.36
C3: O2 1.36, C4 1.40, C16 1.39
C4: C3 1.40, C5 1.38, H20 1.08
C5: C4 1.38, C6 1.41, H21 1.08
C6: C5 1.41, C7 1.46, C15 1.39
C7: C6 1.46, C8 1.35, H22 1.08
C8: C7 1.35, C9 1.47, H23 1.08
C9: C8 1.47, C10 1.40, C14 1.39
C10: C9 1.40, C11 1.39, H24 1.08
C11: C10 1.39, N12 1.34, H25 1.08
N12: C11 1.34, C13 1.34
C13: N12 1.34, C14 1.38, H26 1.09
C14: C9 1.39, C13 1.38, H27 1.09
C15: C6 1.39, C16 1.40, H28 1.09
C16: C3 1.39, C15 1.40, H29 1.07

Double bond: C7=C8
Aromatic bonds: C3:C4, C3:C16, C4:C5, C5:C6, C6:C15, C9:C10, C9:C14, C10:C11, C11:N12, N12:C13, C13:C14, C15:C16

SMILES: COc1ccc(/C=C/c2ccncc2)cc1


12
C3H5BrN2O
N 1.50 -0.21 0.53
C 0.38 -0.67 1.13
O 0.26 -0.84 2.33
C -0.79 -1.01 0.24
N -1.37 -0.30 -0.65
C -0.89 1.03 -0.90
Br 0.28 0.99 -2.48
H 1.56 -0.11 -0.47
H 2.30 -0.02 1.11
H -1.22 -1.99 0.45
H -1.71 1.66 -1.19
H -0.30 1.48 -0.11

Bonds of each atom but hydrogen, with their lengths:
N1: C2 1.35, H8 1.01, H9 1.01
C2: N1 1.35, O3 1.22, C4 1.51
O3: C2 1.22
C4: C2 1.51, N5 1.28, H10 1.09
N5: C4 1.28, C6 1.44
C6: N5 1.44, Br7 1.97, H11 1.07, H12 1.08
Br7: C6 1.97

Double bonds: C2=O3, C4=N5

SMILES: NC(=O)/C=N\CBr


31
C13H15FO2
C -2.60 0.50 3.01
C -1.93 1.58 2.21
O -2.25 2.74 2.19
O -0.91 1.07 1.49
C -0.19 2.03 0.67
C -0.94 2.24 -0.64
C -0.67 0.94 -1.39
C 0.82 0.62 -1.09
C 1.12 -0.85 -1.08
C 1.92 -1.43 -2.06
C 2.19 -2.80 -2.06
C 1.65 -3.58 -1.06
F 1.91 -4.90 -1.05
C 0.84 -3.04 -0.07
C 0.58 -1.68 -0.09
C 1.11 1.35 0.25
H -1.89 0.05 3.69
H -3.43 0.93 3.56
H -2.96 -0.28 2.35
H -0.06 2.94 1.25
H -1.99 2.46 -0.48
H -0.49 3.08 -1.16
H -1.30 0.14 -0.99
H -0.86 1.01 -2.46
H 1.43 1.08 -1.87
H 2.35 -0.80 -2.83
H 2.82 -3.25 -2.81
H 0.44 -3.69 0.69
H -0.04 -1.25 0.69
H 1.87 2.11 0.11
H 1.46 0.68 1.03

Bonds of each atom but hydrogen, with their lengths:
C1: C2 1.50, H17 1.08, H18 1.08, H19 1.08
C2: C1 1.50, O3 1.20, O4 1.35
O3: C2 1.20
O4: C2 1.35, C5 1.45
C5: O4 1.45, C6 1.52, C16 1.53, H20 1.09
C6: C5 1.52, C7 1.52, H21 1.08, H22 1.09
C7: C6 1.52, C8 1.55, H23 1.09, H24 1.09
C8: C7 1.55, C9 1.50, C16 1.55, H25 1.09
C9: C8 1.50, C10 1.39, C15 1.40
C10: C9 1.39, C11 1.40, H26 1.08
C11: C10 1.40, C12 1.38, H27 1.08
C12: C11 1.38, F13 1.35, C14 1.39
F13: C12 1.35
C14: C12 1.39, C15 1.38, H28 1.08
C15: C9 1.40, C14 1.38, H29 1.09
C16: C5 1.53, C8 1.55, H30 1.08, H31 1.09

Double bond: C2=O3
Aromatic bonds: C9:C10, C9:C15, C10:C11, C11:C12, C12:C14, C14:C15

SMILES: CC(=O)O[C@@H]1CC[C@H](c2ccc(F)cc2)C1


29
C13H12Cl2OSi
Cl -2.33 2.54 -2.00
C -1.40 1.09 -1.86
C -0.17 1.00 -2.50
C 0.59 -0.15 -2.33
C 0.13 -1.21 -1.55
C 1.00 -2.41 -1.29
O 1.37 -2.52 0.08
Si 2.06 -1.31 0.94
C 0.84 -0.01 1.46
C -0.16 -0.31 2.39
C -1.14 0.62 2.73
C -1.10 1.88 2.13
Cl -2.33 3.04 2.53
C -0.11 2.22 1.22
C 0.86 1.27 0.90
C -1.12 -1.11 -0.94
C -1.89 0.04 -1.09
H 0.18 1.82 -3.09
H 1.56 -0.22 -2.81
H 1.89 -2.36 -1.91
H 0.47 -3.33 -1.54
H 2.63 -1.98 2.12
H 3.11 -0.64 0.12
H -0.20 -1.29 2.85
H -1.92 0.39 3.44
H -0.11 3.20 0.77
H 1.62 1.54 0.18
H -1.48 -1.92 -0.33
H -2.85 0.13 -0.60

Bonds of each atom but hydrogen, with their lengths:
Cl1: C2 1.73
C2: Cl1 1.73, C3 1.39, C17 1.39
C3: C2 1.39, C4 1.39, H18 1.07
C4: C3 1.39, C5 1.39, H19 1.08
C5: C4 1.39, C6 1.50, C16 1.39
C6: C5 1.50, O7 1.42, H20 1.09, H21 1.09
O7: C6 1.42, Si8 1.64
Si8: O7 1.64, C9 1.86, H22 1.47, H23 1.49
C9: Si8 1.86, C10 1.40, C15 1.40
C10: C9 1.40, C11 1.39, H24 1.08
C11: C10 1.39, C12 1.40, H25 1.08
C12: C11 1.40, Cl13 1.74, C14 1.39
Cl13: C12 1.74
C14: C12 1.39, C15 1.39, H26 1.08
C15: C9 1.40, C14 1.39, H27 1.08
C16: C5 1.39, C17 1.39, H28 1.08
C17: C2 1.39, C16 1.39, H29 1.08

Aromatic bonds: C2:C3, C2:C17, C3:C4, C4:C5, C5:C16, C9:C10, C9:C15, C10:C11, C11:C12, C12:C14, C14:C15, C16:C17

SMILES: Clc1ccc(CO[SiH2]c2ccc(Cl)cc2)cc1